Calculated enthalpies of isomers (isolated molecules, 298.15 K)

**C14H16O (±0.2 kcal/mol)**

isomer: relative enthalpy (kcal/mol)
- C1=C([C@H]2CO2)[C@H](Cc2ccccc2)CC1: 0.0
- C1=C([C@H]2CO2)[C@@H](Cc2ccccc2)CC1: 1.0

**C15H29N3O5 (±1 kcal/mol)**

- CCO[C@H]1NCNC[C@@H]1C(=O)N[C@H]1CC[C@](CO)(CCO)CO1: 0.0
- CN[C@](O)(/C=N/O)C[C@H]1C[C@H](O)[C@H](C(C)(C)C)C[C@H](C(=O)O)N1: 17.7
- C[C@H]1CC[C@H]([C@](C)(O)O[C@H]2COC[C@H]2N(C)C)[C@H]1NOC(N)=O: 21.1

**C11H15NO3S (±0.7 kcal/mol)**

- CC(=O)NCC(=O)O[C@H](C)Cc1cccs1: 0.0
- CS(=O)(=O)CNC(=O)CCc1ccccc1: 9.2
- COc1ccc(CNC(=O)C[S@](C)=O)cc1: 30.5

**C12H23F3N2OSSi (±0.3 kcal/mol)**

- CN1CN[C@]2(CO)C[C@@H](C(F)(F)F)S[C@]2([Si](C)(C)C)C1: 0.0
- CN1CN[C@]2(CO)C[C@H](C(F)(F)F)S[C@]2([Si](C)(C)C)C1: 0.3
- CN1CN[C@]2(CO)C[C@H](C(F)(F)F)S[C@@]2([Si](C)(C)C)C1: 10.0
- CN1CN[C@]2(CO)C[C@@H](C(F)(F)F)S[C@@]2([Si](C)(C)C)C1: 10.8